Computed conformers (isolated molecules, atoms numbered as in the SMILES, hydrogens last, machine-learned potential, ±0.1 kcal/mol)

Cc1ccc([C@@H](O)/C=C\C(=O)S)cc1:

conformer	shape	energy above the lowest (kcal/mol)
1	C4-C5-C6-O7 173°; C5-C6-O7-H21 -166°; C5-C6-C8-C9 165°; C8-C9-C10-O11 18°; C9-C10-S12-H24 -179°; hydrogen bond O7-H···O11 2.03 Å	0.00
2	C4-C5-C6-O7 140°; C5-C6-O7-H21 -54°; C5-C6-C8-C9 95°; C8-C9-C10-O11 -10°; C9-C10-S12-H24 -180°	0.10
3	C4-C5-C6-O7 -39°; C5-C6-O7-H21 -56°; C5-C6-C8-C9 95°; C8-C9-C10-O11 -10°; C9-C10-S12-H24 180°	0.11
4	C4-C5-C6-O7 140°; C5-C6-O7-H21 -54°; C5-C6-C8-C9 95°; C8-C9-C10-O11 -10°; C9-C10-S12-H24 180°	0.11
5	C4-C5-C6-O7 143°; C5-C6-O7-H21 -56°; C5-C6-C8-C9 96°; C8-C9-C10-O11 -9°; C9-C10-S12-H24 -180°	0.12

Cc1ccc([C@@H](O)/C=C/C(N)=O)cc1:

conformer	shape	energy above the lowest (kcal/mol)
1	C4-C5-C6-O7 121°; C5-C6-O7-H21 -46°; C5-C6-C8-C9 -120°; C8-C9-C10-N11 179°; C9-C10-N11-H24 -175°	0.00
2	C4-C5-C6-O7 -44°; C5-C6-O7-H21 -56°; C5-C6-C8-C9 11°; C8-C9-C10-N11 177°; C9-C10-N11-H24 -174°	1.18
3	C4-C5-C6-O7 -30°; C5-C6-O7-H21 171°; C5-C6-C8-C9 117°; C8-C9-C10-N11 177°; C9-C10-N11-H24 -9°	1.51
4	C4-C5-C6-O7 -25°; C5-C6-O7-H21 175°; C5-C6-C8-C9 120°; C8-C9-C10-N11 22°; C9-C10-N11-H24 23°	1.84
5	C4-C5-C6-O7 -42°; C5-C6-O7-H21 -48°; C5-C6-C8-C9 112°; C8-C9-C10-N11 -22°; C9-C10-N11-H24 -172°	2.07

Cc1ccc([C@@H](O)/C=C\C(N)=O)cc1:

conformer	shape	energy above the lowest (kcal/mol)
1	C4-C5-C6-O7 -11°; C5-C6-O7-H21 -168°; C5-C6-C8-C9 166°; C8-C9-C10-N11 -161°; C9-C10-N11-H24 9°; hydrogen bond O7-H···O12 1.93 Å	0.00
2	C4-C5-C6-O7 -21°; C5-C6-O7-H21 -169°; C5-C6-C8-C9 169°; C8-C9-C10-N11 -165°; C9-C10-N11-H24 179°; hydrogen bond O7-H···O12 1.91 Å	0.07
3	C4-C5-C6-O7 -35°; C5-C6-O7-H21 -57°; C5-C6-C8-C9 97°; C8-C9-C10-N11 172°; C9-C10-N11-H24 -175°	1.19
4	C4-C5-C6-O7 144°; C5-C6-O7-H21 -57°; C5-C6-C8-C9 99°; C8-C9-C10-N11 167°; C9-C10-N11-H24 -13°	1.22
5	C4-C5-C6-O7 173°; C5-C6-O7-H21 70°; C5-C6-C8-C9 -76°; C8-C9-C10-N11 164°; C9-C10-N11-H24 -174°; hydrogen bond O7-H···O12 1.76 Å	1.44

Cc1ccc([C@@H](O)/C=C\C=O)cc1:

conformer	shape	energy above the lowest (kcal/mol)
1	C4-C5-C6-O7 -5°; C5-C6-O7-H20 -165°; C5-C6-C8-C9 166°; C8-C9-C10-O11 19°; hydrogen bond O7-H···O11 1.99 Å	0.00
2	C4-C5-C6-O7 -39°; C5-C6-O7-H20 -54°; C5-C6-C8-C9 97°; C8-C9-C10-O11 -15°	0.31
3	C4-C5-C6-O7 -40°; C5-C6-O7-H20 -51°; C5-C6-C8-C9 101°; C8-C9-C10-O11 -176°	0.85
4	C4-C5-C6-O7 157°; C5-C6-O7-H20 176°; C5-C6-C8-C9 115°; C8-C9-C10-O11 -178°	1.10
5	C4-C5-C6-O7 -25°; C5-C6-O7-H20 175°; C5-C6-C8-C9 116°; C8-C9-C10-O11 -178°	1.11